Calculated deprotonation enthalpies of NC(=O)CCC(=O)O (isolated molecules, 298.15 K, ±1.9 kJ/mol):

ion formed: atom; deprotonation enthalpy (kJ/mol)
NC(=O)CCC(=O)[O-]: O; 1388.1
NC(=O)[CH-]CC(=O)O: C; 1473.6
NC(=O)C[CH-]C(=O)O: C; 1481.2